**Computed conformers of C[Si](C)(C)/C=C/[C@@H](C=O)C1CC1 (isolated molecules, atoms numbered as in the SMILES, hydrogens last, machine-learned potential, ±0.1 kcal/mol)**

conformer	shape	ΔE (kcal/mol)
1	C1-Si2-C5-C6 1°; C5-C6-C7-C8 128°; C6-C7-C8-O9 8°; C6-C7-C10-C11 153°	0.00
2	C1-Si2-C5-C6 120°; C5-C6-C7-C8 -126°; C6-C7-C8-O9 125°; C6-C7-C10-C11 151°	0.15
3	C1-Si2-C5-C6 119°; C5-C6-C7-C8 -24°; C6-C7-C8-O9 116°; C6-C7-C10-C11 150°	0.43
4	C1-Si2-C5-C6 121°; C5-C6-C7-C8 132°; C6-C7-C8-O9 -126°; C6-C7-C10-C11 40°	0.50
5	C1-Si2-C5-C6 120°; C5-C6-C7-C8 -32°; C6-C7-C8-O9 127°; C6-C7-C10-C11 30°	0.70